# Bonds broken and formed (calculated, isolated molecules, 298.15 K, bond dissociation enthalpies in kcal/mol, machine-learned potential, ±0.6 kcal/mol)

NC(=O)N1CCN(C(=O)O)CC1 + O -> NO + O=CN1CCN(C(=O)O)CC1
Broken: N-C in NC(=O)N1CCN(C(=O)O)CC1 94.9, O-H in O 118.6
Formed: N-O in NO 63.6, C-H in O=CN1CCN(C(=O)O)CC1 94.5
ΔH = 213.5 - 158.1 = 55.4 kcal/mol